# Conformers (computed, gas phase, atoms numbered as in the SMILES, hydrogens last, from a machine-learned potential, ±0.4 kJ/mol)

## CCCC(C)(C)C(F)(F)F

conformer	shape	energy above the lowest (kJ/mol)
1	C1-C2-C3-C4 180°; C2-C3-C4-C5 -61°; C3-C4-C7-F8 -60°	0.00
2	C1-C2-C3-C4 95°; C2-C3-C4-C5 69°; C3-C4-C7-F8 -59°	9.16
3	C1-C2-C3-C4 91°; C2-C3-C4-C5 -169°; C3-C4-C7-F8 55°	12.40
4	C1-C2-C3-C4 74°; C2-C3-C4-C5 28°; C3-C4-C7-F8 63°	16.73

## CCCC(C)(C)CC

conformer	shape	energy above the lowest (kJ/mol)
1	C1-C2-C3-C4 -179°; C2-C3-C4-C5 -178°; C3-C4-C7-C8 -57°	0.00
2	C1-C2-C3-C4 -178°; C2-C3-C4-C5 64°; C3-C4-C7-C8 -60°	2.47
3	C1-C2-C3-C4 179°; C2-C3-C4-C5 -60°; C3-C4-C7-C8 175°	2.63
4	C1-C2-C3-C4 180°; C2-C3-C4-C5 61°; C3-C4-C7-C8 179°	2.81
5	C1-C2-C3-C4 175°; C2-C3-C4-C5 155°; C3-C4-C7-C8 57°	9.86

## CCCC(C)(C)F

conformer	shape	energy above the lowest (kJ/mol)
1	C1-C2-C3-C4 -175°; C2-C3-C4-C5 -57°	0.00
2	C1-C2-C3-C4 -179°; C2-C3-C4-C5 -64°	0.65
3	C1-C2-C3-C4 -64°; C2-C3-C4-C5 -173°	4.72
4	C1-C2-C3-C4 -65°; C2-C3-C4-C5 83°	9.36
5	C1-C2-C3-C4 -91°; C2-C3-C4-C5 60°	9.56

## CCCC(C)(C)[N+](=O)[O-]

conformer	shape	energy above the lowest (kJ/mol)
1	C1-C2-C3-C4 175°; C2-C3-C4-C5 59°; C3-C4-N7-O8 -55°	0.00
2	C1-C2-C3-C4 -180°; C2-C3-C4-C5 64°; C3-C4-N7-O8 88°	4.17
3	C1-C2-C3-C4 64°; C2-C3-C4-C5 173°; C3-C4-N7-O8 -50°	4.68
4	C1-C2-C3-C4 180°; C2-C3-C4-C5 64°; C3-C4-N7-O8 0°	6.03
5	C1-C2-C3-C4 -96°; C2-C3-C4-C5 57°; C3-C4-N7-O8 125°	9.10